Car of single atoms of Ca and F, Ca13F12, computed

Start (Å):
Ca (-6.14, 0.06, 0.05); F (-3.65, 0.10, 0.00); Ca (-1.01, -0.02, -0.04); F (1.60, -0.04, 0.05); Ca (4.15, 0.01, 0.01); F (6.73, 0.04, -0.05); Ca (8.71, 0.62, 0.04); F (8.71, 3.00, -0.05); Ca (6.59, 3.42, -0.00); F (4.21, 3.77, 0.03); Ca (3.01, 6.15, 0.01); F (1.00, 6.94, -0.00); Ca (-1.55, 6.97, -0.04); F (-3.70, 6.61, -0.04); Ca (-4.92, 4.19, 0.00); F (-7.16, 3.43, 0.00); Ca (-8.79, 2.50, -0.04); F (-2.80, -2.54, -0.02); Ca (-7.80, -2.62, 0.04); F (-6.44, -4.78, -0.05); Ca (-4.13, -4.78, 0.04); F (7.66, -2.61, -0.09); Ca (2.79, -2.63, 0.04); F (4.19, -4.81, 0.10); Ca (6.52, -4.75, -0.04)

Relaxed: Ca13F12
Energy released: 1653 kJ/mol, ±2%

Heated to 2200 K, 1.5 ps at each temperature: Ca11F11 and Ca2F